Conformers (calculated, isolated molecules, atoms numbered as in the SMILES, hydrogens last, ±0.1 kcal/mol)

**O=C(O)C[P@@H]Cc1ccccc1**

conformer: shape | ΔE (kcal/mol)
- 1: O1-C2-O3-H13 0°; O1-C2-C4-P5 88°; C2-C4-P5-C6 -59°; C4-P5-C6-C7 -74°; P5-C6-C7-C8 101° | 0.00
- 2: O1-C2-O3-H13 0°; O1-C2-C4-P5 89°; C2-C4-P5-C6 -54°; C4-P5-C6-C7 164°; P5-C6-C7-C8 -92° | 1.46
- 3: O1-C2-O3-H13 -1°; O1-C2-C4-P5 -16°; C2-C4-P5-C6 -50°; C4-P5-C6-C7 -60°; P5-C6-C7-C8 108° | 1.94
- 4: O1-C2-O3-H13 0°; O1-C2-C4-P5 -75°; C2-C4-P5-C6 -47°; C4-P5-C6-C7 167°; P5-C6-C7-C8 86° | 2.00
- 5: O1-C2-O3-H13 -1°; O1-C2-C4-P5 86°; C2-C4-P5-C6 -168°; C4-P5-C6-C7 -69°; P5-C6-C7-C8 107° | 2.96

**O=C(O)C[P@@H][N+](=O)[O-]**

- 1: O1-C2-O3-H9 1°; O1-C2-C4-P5 -32°; C2-C4-P5-N6 -52°; C4-P5-N6-O7 159° | 0.00
- 2: O1-C2-O3-H9 0°; O1-C2-C4-P5 5°; C2-C4-P5-N6 -165°; C4-P5-N6-O7 -36° | 0.56
- 3: O1-C2-O3-H9 -2°; O1-C2-C4-P5 28°; C2-C4-P5-N6 78°; C4-P5-N6-O7 159° | 1.04
- 4: O1-C2-O3-H9 -2°; O1-C2-C4-P5 144°; C2-C4-P5-N6 -41°; C4-P5-N6-O7 -28° | 1.14
- 5: O1-C2-O3-H9 0°; O1-C2-C4-P5 -133°; C2-C4-P5-N6 -174°; C4-P5-N6-O7 -31° | 1.84

**O=C(O)C[P@@H]c1ccco1**

- 1: O1-C2-O3-H11 -2°; O1-C2-C4-P5 106°; C2-C4-P5-C6 -46°; C4-P5-C6-C7 -114° | 0.00
- 2: O1-C2-O3-H11 2°; O1-C2-C4-P5 -75°; C2-C4-P5-C6 -52°; C4-P5-C6-C7 -113° | 0.10
- 3: O1-C2-O3-H11 -1°; O1-C2-C4-P5 82°; C2-C4-P5-C6 -168°; C4-P5-C6-C7 -129° | 0.82
- 4: O1-C2-O3-H11 1°; O1-C2-C4-P5 41°; C2-C4-P5-C6 -170°; C4-P5-C6-C7 -128° | 0.98
- 5: O1-C2-O3-H11 0°; O1-C2-C4-P5 -1°; C2-C4-P5-C6 78°; C4-P5-C6-C7 -128° | 1.17

**O=C(O)[P@@H]CC(F)F**

- 1: O1-C2-O3-H9 0°; O1-C2-P4-C5 27°; C2-P4-C5-C6 58°; P4-C5-C6-F7 178° | 0.00
- 2: O1-C2-O3-H9 0°; O1-C2-P4-C5 38°; C2-P4-C5-C6 79°; P4-C5-C6-F7 -54° | 1.05
- 3: O1-C2-O3-H9 0°; O1-C2-P4-C5 29°; C2-P4-C5-C6 -83°; P4-C5-C6-F7 -60° | 1.24
- 4: O1-C2-O3-H9 1°; O1-C2-P4-C5 33°; C2-P4-C5-C6 -170°; P4-C5-C6-F7 -179° | 1.34
- 5: O1-C2-O3-H9 -2°; O1-C2-P4-C5 -148°; C2-P4-C5-C6 56°; P4-C5-C6-F7 -180° | 1.38

**O=C(O)[P@@H]CCF**

- 1: O1-C2-O3-H8 1°; O1-C2-P4-C5 30°; C2-P4-C5-C6 60°; P4-C5-C6-F7 61° | 0.00
- 2: O1-C2-O3-H8 1°; O1-C2-P4-C5 33°; C2-P4-C5-C6 -175°; P4-C5-C6-F7 -61° | 0.95
- 3: O1-C2-O3-H8 0°; O1-C2-P4-C5 30°; C2-P4-C5-C6 -84°; P4-C5-C6-F7 -173° | 1.03
- 4: O1-C2-O3-H8 0°; O1-C2-P4-C5 27°; C2-P4-C5-C6 -86°; P4-C5-C6-F7 -63° | 1.27
- 5: O1-C2-O3-H8 -1°; O1-C2-P4-C5 -145°; C2-P4-C5-C6 57°; P4-C5-C6-F7 61° | 1.45

**O=C(O)[P@@H]COc1ccccc1**

- 1: O1-C2-O3-H13 0°; O1-C2-P4-C5 43°; C2-P4-C5-O6 60°; P4-C5-O6-C7 -179°; C5-O6-C7-C8 0° | 0.00
- 2: O1-C2-O3-H13 0°; O1-C2-P4-C5 41°; C2-P4-C5-O6 62°; P4-C5-O6-C7 77°; C5-O6-C7-C8 5° | 0.36
- 3: O1-C2-O3-H13 1°; O1-C2-P4-C5 -137°; C2-P4-C5-O6 51°; P4-C5-O6-C7 78°; C5-O6-C7-C8 -175° | 1.07
- 4: O1-C2-O3-H13 0°; O1-C2-P4-C5 29°; C2-P4-C5-O6 175°; P4-C5-O6-C7 179°; C5-O6-C7-C8 177° | 1.22